Relaxed molecules: calculated positions (Å); atoms in the order of the SMILES, hydrogens last

atom	x (Å)	y (Å)	z (Å)
C1	2.197	2.236	2.089
O2	1.140	1.288	2.278
C3	0.689	0.728	1.143
O4	1.136	0.991	0.053
C5	-0.401	-0.223	1.453
C6	-1.087	-0.938	0.548
C7	-0.908	-0.923	-0.902
N8	-1.665	-1.684	-1.594
C9	-1.524	-1.699	-3.008
F10	-0.547	-0.852	-3.505
H11	2.418	2.625	3.076
H12	3.069	1.745	1.664
H13	1.876	3.031	1.422
H14	-0.636	-0.326	2.503
H15	-1.865	-1.606	0.895
H16	-0.152	-0.278	-1.336
H17	-1.269	-2.711	-3.320
H18	-2.472	-1.401	-3.454

Bonds of each atom but hydrogen, with their lengths:
C1: O2 1.432, H11 1.084, H12 1.087, H13 1.086
O2: C1 1.432, C3 1.344
C3: O2 1.344, O4 1.207, C5 1.479
O4: C3 1.207
C5: C3 1.479, C6 1.342, H14 1.081
C6: C5 1.342, C7 1.461, H15 1.083
C7: C6 1.461, N8 1.277, H16 1.084
N8: C7 1.277, C9 1.421
C9: N8 1.421, F10 1.385, H17 1.089, H18 1.089
F10: C9 1.385

Double bonds: C3=O4, C5=C6, C7=N8

SMILES: COC(=O)/C=C\C=N\CF

---

atom	x (Å)	y (Å)	z (Å)
N1	1.775	3.195	1.970
N2	1.252	2.258	1.590
C3	0.644	1.195	1.141
C4	0.029	1.235	-0.166
C5	-0.595	0.216	-0.779
C6	-0.755	-1.169	-0.241
N7	-0.294	-2.135	-1.240
H8	0.655	0.351	1.807
H9	0.085	2.189	-0.676
H10	-1.010	0.386	-1.764
H11	-1.814	-1.368	-0.062
H12	-0.249	-1.264	0.725
H13	-0.417	-3.080	-0.901
H14	0.696	-2.008	-1.407

Bonds of each atom but hydrogen, with their lengths:
N1: N2 1.138
N2: N1 1.138, C3 1.304
C3: N2 1.304, C4 1.445, H8 1.075
C4: C3 1.445, C5 1.343, H9 1.083
C5: C4 1.343, C6 1.494, H10 1.082
C6: C5 1.494, N7 1.464, H11 1.092, H12 1.095
N7: C6 1.464, H13 1.011, H14 1.012

Double bonds: N1=N2, N2=C3, C4=C5

SMILES: [N-]=[N+]=C/C=C\CN

---

atom	x (Å)	y (Å)	z (Å)
C1	-1.518	-0.594	2.607
C2	-1.365	0.713	2.801
Cl3	-0.844	1.302	4.358
C4	-1.646	1.779	1.833
C5	-1.262	1.815	0.547
C6	-0.390	0.872	-0.172
C7	0.763	0.331	0.401
C8	1.568	-0.539	-0.320
C9	1.255	-0.897	-1.632
C10	2.147	-1.816	-2.418
C11	0.112	-0.344	-2.207
C12	-0.692	0.536	-1.493
H13	-1.853	-0.950	1.643
H14	-1.305	-1.309	3.387
H15	-2.239	2.601	2.215
H16	-1.640	2.641	-0.046
H17	1.030	0.597	1.414
H18	2.459	-0.945	0.142
H19	2.705	-2.478	-1.759
H20	2.869	-1.246	-3.004
H21	1.569	-2.427	-3.109
H22	-0.150	-0.600	-3.225
H23	-1.572	0.959	-1.961

Bonds of each atom but hydrogen, with their lengths:
C1: C2 1.330, H13 1.081, H14 1.079
C2: C1 1.330, Cl3 1.744, C4 1.467
Cl3: C2 1.744
C4: C2 1.467, C5 1.343, H15 1.083
C5: C4 1.343, C6 1.472, H16 1.085
C6: C5 1.472, C7 1.397, C12 1.396
C7: C6 1.397, C8 1.387, H17 1.081
C8: C7 1.387, C9 1.396, H18 1.083
C9: C8 1.396, C10 1.503, C11 1.394
C10: C9 1.503, H19 1.088, H20 1.091, H21 1.089
C11: C9 1.394, C12 1.389, H22 1.082
C12: C6 1.396, C11 1.389, H23 1.083

Double bonds: C1=C2, C4=C5
Aromatic bonds: C6:C7, C6:C12, C7:C8, C8:C9, C9:C11, C11:C12

SMILES: C=C(Cl)/C=C\c1ccc(C)cc1

---

atom	x (Å)	y (Å)	z (Å)
O1	-1.884	0.722	-1.791
C2	-1.165	-0.461	-1.971
O3	0.100	-0.227	-2.502
C4	-1.134	-1.188	-0.627
C5	-0.244	-0.480	0.355
C6	-0.708	0.627	1.069
C7	0.127	1.299	1.949
C8	1.440	0.871	2.121
C9	2.359	1.628	3.034
F10	3.288	0.835	3.576
F11	3.011	2.600	2.377
F12	1.696	2.214	4.036
C13	1.918	-0.226	1.416
C14	1.074	-0.896	0.538
C15	-1.876	-1.319	-3.030
F16	-2.007	-0.639	-4.171
F17	-1.209	-2.441	-3.291
F18	-3.098	-1.657	-2.616
H19	-1.816	1.229	-2.607
H20	0.641	0.163	-1.808
H21	-0.773	-2.201	-0.797
H22	-2.155	-1.244	-0.254
H23	-1.725	0.961	0.930
H24	-0.238	2.151	2.505
H25	2.935	-0.561	1.559
H26	1.441	-1.759	-0.003

Bonds of each atom but hydrogen, with their lengths:
O1: C2 1.396, H19 0.963
C2: O1 1.396, O3 1.392, C4 1.528, C15 1.537
O3: C2 1.392, H20 0.963
C4: C2 1.528, C5 1.503, H21 1.089, H22 1.088
C5: C4 1.503, C6 1.397, C14 1.394
C6: C5 1.397, C7 1.387, H23 1.079
C7: C6 1.387, C8 1.392, H24 1.081
C8: C7 1.392, C9 1.500, C13 1.389
C9: C8 1.500, F10 1.336, F11 1.342, F12 1.337
F10: C9 1.336
F11: C9 1.342
F12: C9 1.337
C13: C8 1.389, C14 1.390, H25 1.080
C14: C5 1.394, C13 1.390, H26 1.083
C15: C2 1.537, F16 1.335, F17 1.331, F18 1.334
F16: C15 1.335
F17: C15 1.331
F18: C15 1.334

Aromatic bonds: C5:C6, C5:C14, C6:C7, C7:C8, C8:C13, C13:C14

SMILES: OC(O)(Cc1ccc(C(F)(F)F)cc1)C(F)(F)F

---

atom	x (Å)	y (Å)	z (Å)
C1	-1.628	3.367	1.116
C2	-1.842	1.891	0.959
O3	-2.667	1.238	1.548
O4	-0.973	1.374	0.071
C5	-1.081	-0.061	-0.151
C6	-0.398	-0.796	0.956
C7	0.630	-1.621	0.754
C8	1.226	-1.895	-0.592
C9	2.709	-1.552	-0.564
F10	3.302	-1.932	-1.758
C11	0.537	-1.152	-1.692
C12	-0.485	-0.320	-1.493
H13	-1.637	3.851	0.144
H14	-2.402	3.778	1.754
H15	-0.649	3.539	1.563
H16	-2.146	-0.296	-0.147
H17	-0.795	-0.642	1.950
H18	1.073	-2.135	1.600
H19	1.166	-2.971	-0.795
H20	2.853	-0.479	-0.443
H21	3.218	-2.084	0.240
H22	0.921	-1.304	-2.693
H23	-0.932	0.207	-2.326

Bonds of each atom but hydrogen, with their lengths:
C1: C2 1.500, H13 1.086, H14 1.084, H15 1.090
C2: C1 1.500, O3 1.206, O4 1.346
O3: C2 1.206
O4: C2 1.346, C5 1.456
C5: O4 1.456, C6 1.494, C12 1.491, H16 1.091
C6: C5 1.494, C7 1.333, H17 1.081
C7: C6 1.333, C8 1.497, H18 1.085
C8: C7 1.497, C9 1.522, C11 1.496, H19 1.097
C9: C8 1.522, F10 1.386, H20 1.089, H21 1.090
F10: C9 1.386
C11: C8 1.496, C12 1.333, H22 1.083
C12: C5 1.491, C11 1.333, H23 1.082

Double bonds: C2=O3, C6=C7, C11=C12

SMILES: CC(=O)O[C@@H]1C=C[C@H](CF)C=C1

---

atom	x (Å)	y (Å)	z (Å)
C1	0.060	4.365	0.131
C2	0.122	2.921	0.312
C3	0.177	1.726	0.471
C4	0.241	0.309	0.672
N5	0.657	-0.118	1.871
C6	0.709	-1.438	2.042
C7	0.355	-2.338	1.047
C8	-0.061	-1.786	-0.153
C9	-0.465	-2.691	-1.290
N10	-0.846	-2.033	-2.401
O11	-0.433	-3.902	-1.169
N12	-0.122	-0.470	-0.357
H13	0.856	4.699	-0.532
H14	0.170	4.875	1.085
H15	-0.893	4.655	-0.308
H16	1.046	-1.779	3.012
H17	0.392	-3.408	1.174
H18	-1.129	-2.559	-3.205
H19	-0.835	-1.028	-2.404

Bonds of each atom but hydrogen, with their lengths:
C1: C2 1.457, H13 1.088, H14 1.087, H15 1.089
C2: C1 1.457, C3 1.207
C3: C2 1.207, C4 1.433
C4: C3 1.433, N5 1.339, N12 1.341
N5: C4 1.339, C6 1.332
C6: N5 1.332, C7 1.388, H16 1.082
C7: C6 1.388, C8 1.385, H17 1.078
C8: C7 1.385, C9 1.508, N12 1.333
C9: C8 1.508, N10 1.346, O11 1.217
N10: C9 1.346, H18 1.002, H19 1.005
O11: C9 1.217
N12: C4 1.341, C8 1.333

Double bond: C9=O11
Triple bond: C2#C3
Aromatic bonds: C4:N5, C4:N12, N5:C6, C6:C7, C7:C8, C8:N12

SMILES: CC#Cc1nccc(C(N)=O)n1